**Heats of reaction, computed (isolated molecules, 298.15 K, machine-learned potential, ±3 kJ/mol)**

reaction	type	heat of reaction (kJ/mol)
CS(=O)(=O)CC=NCN + hydrogen, [H][H] -> CS(=O)(=O)CCNCN	hydrogenation of the C=N bond	-88.2
CS(=O)(=O)CC=NCN + methane, C -> C=NCN + CCS(C)(=O)=O	exchange of groups with methane	30.3
CS(=O)(=O)CC=NCN + methane, C -> CC=NCN + dimethyl sulfone, CS(C)(=O)=O	exchange of groups with methane	8.6
CS(=O)(=O)CC=NCN + chlorine, ClCl -> NCN=CCS(=O)(=O)CCl + hydrogen chloride, Cl	chlorination of a saturated carbon	-89.8
CS(=O)(=O)CC=NCN + chlorine, ClCl -> CS(=O)(=O)CC=NC(N)Cl + hydrogen chloride, Cl	chlorination of a saturated carbon	-142.9
CC(=O)NCC(=O)N(C)CC#N + chlorine, ClCl -> CC(=O)NCC(=O)N(CCl)CC#N + hydrogen chloride, Cl	chlorination of a saturated carbon	-121.8
CC(=O)NCC(=O)N(C)CC#N + methane, C -> CCNC(C)=O + CN(C=O)CC#N	exchange of groups with methane	32.4
CC(=O)NCC(=O)N(C)CC#N + water, O -> CC(=O)NCC(=O)O + CNCC#N	hydrolysis of the C(=O)-N bond	20.3
CC(=O)NCC(=O)N(C)CC#N + methane, C -> acetonitrile, CC#N + CC(=O)NCC(=O)N(C)C	exchange of groups with methane	-5.0
CC(=O)NCC(=O)N(C)CC#N + chlorine, ClCl -> CC(=O)NCC(=O)N(C)C(Cl)C#N + hydrogen chloride, Cl	chlorination of a saturated carbon	-106.9
CC(=O)NCC(=O)N(C)CC#N + water, O -> CC(=O)NCC(=O)N(C)CC(N)=O	addition of water to the C≡N bond	-94.9
CC(=O)NCC(=O)N(C)CC#N + water, O -> acetic acid, CC(=O)O + CN(CC#N)C(=O)CN	hydrolysis of the C(=O)-N bond	27.8
C=CC=C(C(=O)CC#N)c1ccc(OC)cc1 + hydrogen, [H][H] -> C=CCC(C(=O)CC#N)c1ccc(OC)cc1	hydrogenation of the C=C bond	-97.7
C=CC=C(C(=O)CC#N)c1ccc(OC)cc1 + methanol, CO -> C=CC=C(c1ccc(OC)cc1)C(O)(CC#N)OC	addition of methanol to the carbonyl group	-29.2
C=CC=C(C(=O)CC#N)c1ccc(OC)cc1 + chlorine, ClCl -> C=CC=C(C(=O)CC#N)c1ccc(OCCl)cc1 + hydrogen chloride, Cl	chlorination of a saturated carbon	-122.3
C=CC=C(C(=O)CC#N)c1ccc(OC)cc1 + hydrogen chloride, Cl -> COc1ccc(C(=CC(C)Cl)C(=O)CC#N)cc1	addition of hydrogen chloride to the C=C bond	-49.5
C=CC=C(C(=O)CC#N)c1ccc(OC)cc1 + ethylene, C=C -> COc1ccc(C2(C(=O)CC#N)C=CCCC2)cc1	Diels-Alder reaction with ethylene	-154.0
C=CC=C(C(=O)CC#N)c1ccc(OC)cc1 + hydrogen chloride, Cl -> C=CC(Cl)C(C(=O)CC#N)c1ccc(OC)cc1	addition of hydrogen chloride to the C=C bond	-33.4
C=CC=C(C(=O)CC#N)c1ccc(OC)cc1 + methane, C -> C=CC=C(C)c1ccc(OC)cc1 + N#CCC=O	exchange of groups with methane	46.8
C=CC=C(C(=O)CC#N)c1ccc(OC)cc1 + hydrogen cyanide, C#N -> C=CC=C(c1ccc(OC)cc1)C(O)(C#N)CC#N	addition of hydrogen cyanide to the carbonyl group	-37.4
COC1CC(SC)CO1 + hydrogen peroxide, OO -> COC1CC(S(C)=O)CO1 + water, O	oxidation of the sulfur atom with hydrogen peroxide	-222.0
COC1CC(SC)CO1 + chlorine, ClCl -> COC1CC(SC)C(Cl)O1 + hydrogen chloride, Cl	chlorination of a saturated carbon	-137.6
COC1CC(SC)CO1 + chlorine, ClCl -> COC1(Cl)CC(SC)CO1 + hydrogen chloride, Cl	chlorination of a saturated carbon	-141.2